Calculated deprotonation enthalpies of OB(OC(F)(F)F)C(O)(CNc1cnsc1)c1nnns1 (isolated molecules, 298.15 K, ±3 kJ/mol)

ion formed: atom | deprotonation enthalpy (kJ/mol)
[O-]B(OC(F)(F)F)C(O)(CNc1cnsc1)c1nnns1: O | 1297